Conformers (calculated, isolated molecules, atoms numbered as in the SMILES, hydrogens last, ±0.4 kJ/mol)

CC#C/C=C/[C@H]1C[C@@H]1CN:

conformer: shape | energy above the lowest (kJ/mol)
1: C4-C5-C6-C7 -95°; C7-C8-C9-N10 -155°; C8-C9-N10-H22 61° | 0.00
2: C4-C5-C6-C7 18°; C7-C8-C9-N10 -156°; C8-C9-N10-H22 62° | 0.24
3: C4-C5-C6-C7 -91°; C7-C8-C9-N10 -152°; C8-C9-N10-H22 -63° | 0.30
4: C4-C5-C6-C7 -34°; C7-C8-C9-N10 -152°; C8-C9-N10-H22 -64° | 1.28
5: C4-C5-C6-C7 17°; C7-C8-C9-N10 -148°; C8-C9-N10-H22 -177° | 2.66

CC#C/C=C/[C@H]1C[C@H]1Oc1ccccc1:

1: C4-C5-C6-C7 143°; C7-C8-O9-C10 153°; C8-O9-C10-C11 -4° | 0.00
2: C4-C5-C6-C7 6°; C7-C8-O9-C10 150°; C8-O9-C10-C11 -1° | 6.10
3: C4-C5-C6-C7 26°; C7-C8-O9-C10 -82°; C8-O9-C10-C11 1° | 9.97
4: C4-C5-C6-C7 25°; C7-C8-O9-C10 -79°; C8-O9-C10-C11 -3° | 10.00

CC#C/C=C/[C@H]1C[C@@H]1Oc1ccccc1:

1: C4-C5-C6-C7 151°; C7-C8-O9-C10 -150°; C8-O9-C10-C11 3° | 0.00
2: C4-C5-C6-C7 152°; C7-C8-O9-C10 -149°; C8-O9-C10-C11 3° | 0.03
3: C4-C5-C6-C7 2°; C7-C8-O9-C10 -153°; C8-O9-C10-C11 1° | 3.79
4: C4-C5-C6-C7 8°; C7-C8-O9-C10 -151°; C8-O9-C10-C11 0° | 3.80
5: C4-C5-C6-C7 16°; C7-C8-O9-C10 83°; C8-O9-C10-C11 -1° | 6.69

CC#C/C=C\[C@H]1C[C@H]1Oc1ccccc1:

1: C4-C5-C6-C7 148°; C7-C8-O9-C10 153°; C8-O9-C10-C11 -8° | 0.00
2: C4-C5-C6-C7 149°; C7-C8-O9-C10 153°; C8-O9-C10-C11 -6° | 0.00
3: C4-C5-C6-C7 141°; C7-C8-O9-C10 -82°; C8-O9-C10-C11 3° | 4.51
4: C4-C5-C6-C7 139°; C7-C8-O9-C10 -81°; C8-O9-C10-C11 -180° | 4.53

CC#C/C=C\[C@H]1C[C@@H]1Oc1ccccc1:

1: C4-C5-C6-C7 171°; C7-C8-O9-C10 -144°; C8-O9-C10-C11 179° | 0.00
2: C4-C5-C6-C7 170°; C7-C8-O9-C10 -146°; C8-O9-C10-C11 -179° | 0.87
3: C4-C5-C6-C7 143°; C7-C8-O9-C10 82°; C8-O9-C10-C11 178° | 7.45
4: C4-C5-C6-C7 -87°; C7-C8-O9-C10 -152°; C8-O9-C10-C11 2° | 9.52

CC#C/C=C/[C@H]1C[C@H]1S:

1: C4-C5-C6-C7 147°; C7-C8-S9-H19 141° | 0.00
2: C4-C5-C6-C7 26°; C7-C8-S9-H19 143° | 7.00
3: C4-C5-C6-C7 24°; C7-C8-S9-H19 -75° | 8.51
4: C4-C5-C6-C7 18°; C7-C8-S9-H19 53° | 10.35